## Computed bonds broken and formed (gas phase, 298.15 K, bond dissociation enthalpies in kJ/mol, ±2 kJ/mol)

O=Cc1ccc(C=O)[nH]1 + BrBr → O=Cc1ccc(Br)[nH]1 + O=CBr: ΔH -1.7 kJ/mol
  broken: C-C in O=Cc1ccc(C=O)[nH]1 449.6, Br-Br in BrBr 192.5
  formed: C-Br in O=Cc1ccc(Br)[nH]1 360.7, C-Br in O=CBr 283.1

CC(=O)Oc1cnccc1O + ClCl → CC(=O)Oc1cnc(Cl)cc1O + Cl: ΔH -126.0 kJ/mol
  broken: C-H in CC(=O)Oc1cnccc1O 454.2, Cl-Cl in ClCl 242.0
  formed: C-Cl in CC(=O)Oc1cnc(Cl)cc1O 391.1, H-Cl in Cl 431.1

COC(=O)CNC(=O)NCC(=O)O + C → CNC(=O)NCC(=O)OC + CC(=O)O: ΔH 14.1 kJ/mol
  broken: N-C in COC(=O)CNC(=O)NCC(=O)O 364.6, C-H in C 438.0
  formed: N-C in CNC(=O)NCC(=O)OC 375.9, C-H in CC(=O)O 412.6

CC(=O)c1cc(F)[nH]n1 + OO → Oc1cc(F)[nH]n1 + CC(=O)O: ΔH -307.0 kJ/mol
  broken: C-C in CC(=O)c1cc(F)[nH]n1 433.1, O-O in OO 209.5
  formed: C-O in Oc1cc(F)[nH]n1 492.1, C-O in CC(=O)O 457.5

C=CCC1C=CC=CC1=O + Cl → O=C1C=CC=CC1Cl + C=CC: ΔH 44.4 kJ/mol
  broken: C-C in C=CCC1C=CC=CC1=O 184.3, Cl-H in Cl 431.1
  formed: C-Cl in O=C1C=CC=CC1Cl 205.4, C-H in C=CC 365.6

C=CCOCC=CCOC + [H][H] → C=CCOCC=CCO + C: ΔH -94.3 kJ/mol
  broken: O-C in C=CCOCC=CCOC 346.9, H-H in [H][H] 435.4
  formed: O-H in C=CCOCC=CCO 438.6, C-H in C 438.0